## Calculated reaction enthalpies from bond strengths (isolated molecules, 298.15 K, bond dissociation enthalpies in kcal/mol, ±0.6 kcal/mol)

Oc1ccc2cccc(C(F)(F)F)c2c1 + ClCl (chlorine) → Cl (hydrogen chloride) + Oc1ccc2ccc(Cl)c(C(F)(F)F)c2c1
Broken: H-C in Oc1ccc2cccc(C(F)(F)F)c2c1 113.8, Cl-Cl in ClCl (chlorine) 57.8
Formed: H-Cl in Cl (hydrogen chloride) 103.0, C-Cl in Oc1ccc2ccc(Cl)c(C(F)(F)F)c2c1 90.7
ΔH = 171.6 - 193.7 = -22.1 kcal/mol